Computed acidities of COC(=O)C(C)OO (gas phase, 298.15 K, ±1.9 kJ/mol)

ion formed	atom	deprotonation enthalpy (kJ/mol)
COC(=O)C(C)O[O-]	O	1522.3